Bond dissociation enthalpies (calculated, isolated molecules, 298.15 K, some bonds left out, machine-learned potential, ±0.6 kcal/mol)

**CN(C)c1ccc(-c2ccccc2)o1**

| bond | radicals formed | bond dissociation enthalpy (kcal/mol) |
| --- | --- | --- |
| C-N | methyl radical, [CH3] + C[N]c1ccc(-c2ccccc2)o1 | 58.5 |
| C-H | [CH2]N(C)c1ccc(-c2ccccc2)o1 + hydrogen atom, [H] | 91.6 |
| C-N | C[N]C + [c]1ccc(-c2ccccc2)o1 | 104.8 |
| C-H | CN(C)c1ccc(-c2c[c]ccc2)o1 + hydrogen atom, [H] | 112.5 |
| C-H | CN(C)c1ccc(-c2[c]cccc2)o1 + hydrogen atom, [H] | 112.7 |
| C-H | CN(C)c1ccc(-c2cc[c]cc2)o1 + hydrogen atom, [H] | 113.1 |
| C-H | CN(C)c1c[c]c(-c2ccccc2)o1 + hydrogen atom, [H] | 119.1 |
| C-H | CN(C)c1[c]cc(-c2ccccc2)o1 + hydrogen atom, [H] | 120.4 |
| C-C | CN(C)c1cc[c]o1 + phenyl radical, [c]1ccccc1 | 128.4 |

**CC(N)(C#N)c1ccc(Cl)cc1**

| bond | radicals formed | bond dissociation enthalpy (kcal/mol) |
| --- | --- | --- |
| C-C | methyl radical, [CH3] + N#C[C](N)c1ccc(Cl)cc1 | 66.5 |
| C-N | C[C](C#N)c1ccc(Cl)cc1 + amino radical, [NH2] | 67.9 |
| C-C | C[C](N)C#N + Clc1cc[c]cc1 | 86.3 |
| C-Cl | CC(N)(C#N)c1cc[c]cc1 + chlorine atom, [Cl] | 97.0 |
| C-C | C[C](N)c1ccc(Cl)cc1 + [C]#N | 99.8 |
| N-H | CC([NH])(C#N)c1ccc(Cl)cc1 + hydrogen atom, [H] | 103.6 |
| C-H | [CH2]C(N)(C#N)c1ccc(Cl)cc1 + hydrogen atom, [H] | 103.6 |
| C-H | CC(N)(C#N)c1[c]cc(Cl)cc1 + hydrogen atom, [H] | 113.5 |
| C-H | CC(N)(C#N)c1c[c]c(Cl)cc1 + hydrogen atom, [H] | 114.5 |

**O=C(Nc1cccnc1[N+](=O)[O-])C12CCCNCC1CCC2**

| bond | radicals formed | bond dissociation enthalpy (kcal/mol) |
| --- | --- | --- |
| C-C | O=[C]Nc1cccnc1[N+](=O)[O-] + C1CNCC2CCC[C]2C1 | 86.8 |
| C-N | O=[C]C12CCCNCC1CCC2 + [NH]c1cccnc1[N+](=O)[O-] | 89.9 |
| C-H | O=C(Nc1cccnc1[N+](=O)[O-])C12CCCNC[C]1CCC2 + hydrogen atom, [H] | 91.5 |
| C-H | O=C(Nc1cccnc1[N+](=O)[O-])C12CCCN[CH]C1CCC2 + hydrogen atom, [H] | 94.3 |
| C-H | O=C(Nc1cccnc1[N+](=O)[O-])C12CC[CH]NCC1CCC2 + hydrogen atom, [H] | 95.3 |
| C-H | O=C(Nc1cccnc1[N+](=O)[O-])C12[CH]CCC1CNCCC2 + hydrogen atom, [H] | 96.6 |
| C-H | O=C(Nc1cccnc1[N+](=O)[O-])C12CC[CH]C1CNCCC2 + hydrogen atom, [H] | 96.7 |
| C-H | O=C(Nc1cccnc1[N+](=O)[O-])C12[CH]CCNCC1CCC2 + hydrogen atom, [H] | 97.4 |
| C-H | O=C(Nc1cccnc1[N+](=O)[O-])C12C[CH]CC1CNCCC2 + hydrogen atom, [H] | 97.6 |
| N-H | O=C(Nc1cccnc1[N+](=O)[O-])C12CCC[N]CC1CCC2 + hydrogen atom, [H] | 98.3 |
| C-H | O=C(Nc1cccnc1[N+](=O)[O-])C12C[CH]CNCC1CCC2 + hydrogen atom, [H] | 98.4 |
| N-H | O=C([N]c1cccnc1[N+](=O)[O-])C12CCCNCC1CCC2 + hydrogen atom, [H] | 105.1 |
| C-H | O=C(Nc1cc[c]nc1[N+](=O)[O-])C12CCCNCC1CCC2 + hydrogen atom, [H] | 110.1 |
| C-H | O=C(Nc1[c]ccnc1[N+](=O)[O-])C12CCCNCC1CCC2 + hydrogen atom, [H] | 113.2 |
| C-H | O=C(Nc1c[c]cnc1[N+](=O)[O-])C12CCCNCC1CCC2 + hydrogen atom, [H] | 113.7 |
| C-N | [NH]C(=O)C12CCCNCC1CCC2 + O=[N+]([O-])c1[c]cccn1 | 116.3 |

**CN(CCO)C(=O)CCl**

| bond | radicals formed | bond dissociation enthalpy (kcal/mol) |
| --- | --- | --- |
| C-Cl | [CH2]C(=O)N(C)CCO + chlorine atom, [Cl] | 78.3 |
| C-C | [CH2]N(C)C(=O)CCl + [CH2]O | 81.2 |
| C-C | CN([C]=O)CCO + [CH2]Cl | 82.5 |
| C-N | methyl radical, [CH3] + O=C(CCl)[N]CCO | 89.3 |
| C-N | C[N]CCO + O=[C]CCl | 90.3 |
| C-N | C[N]C(=O)CCl + [CH2]CO | 91.9 |
| C-H | CN(C[CH]O)C(=O)CCl + hydrogen atom, [H] | 92.3 |
| C-H | [CH2]N(CCO)C(=O)CCl + hydrogen atom, [H] | 93.4 |
| C-H | CN(CCO)C(=O)[CH]Cl + hydrogen atom, [H] | 93.7 |
| C-H | CN([CH]CO)C(=O)CCl + hydrogen atom, [H] | 94.3 |
| C-O | [CH2]CN(C)C(=O)CCl + hydroxyl radical, [OH] | 96.6 |
| O-H | CN(CC[O])C(=O)CCl + hydrogen atom, [H] | 105.8 |

**CS(=O)(=O)C1CCN(C(=O)O)C1**

| bond | radicals formed | bond dissociation enthalpy (kcal/mol) |
| --- | --- | --- |
| C-S | C[S](=O)=O + O=C(O)N1C[CH]CC1 | 70.1 |
| C-S | methyl radical, [CH3] + O=C(O)N1CCC([S](=O)=O)C1 | 72.0 |
| C-H | CS(=O)(=O)C1[CH]N(C(=O)O)CC1 + hydrogen atom, [H] | 89.7 |
| C-H | CS(=O)(=O)C1C[CH]N(C(=O)O)C1 + hydrogen atom, [H] | 92.2 |
| C-N | CS(=O)(=O)C1CC[N]C1 + O=[C]O | 95.4 |
| C-H | CS(=O)(=O)C1[CH]CN(C(=O)O)C1 + hydrogen atom, [H] | 97.2 |
| C-H | CS(=O)(=O)[C]1CCN(C(=O)O)C1 + hydrogen atom, [H] | 98.5 |
| C-H | [CH2]S(=O)(=O)C1CCN(C(=O)O)C1 + hydrogen atom, [H] | 105.0 |
| C-O | CS(=O)(=O)C1CCN([C]=O)C1 + hydroxyl radical, [OH] | 109.5 |
| O-H | CS(=O)(=O)C1CCN(C([O])=O)C1 + hydrogen atom, [H] | 110.0 |

**COS(=O)(=O)c1cccc(B(O)O)c1**

| bond | radicals formed | bond dissociation enthalpy (kcal/mol) |
| --- | --- | --- |
| O-S | methoxy radical, C[O] + O=[S](=O)c1cccc(B(O)O)c1 | 80.4 |
| C-O | methyl radical, [CH3] + [O]S(=O)(=O)c1cccc(B(O)O)c1 | 86.9 |
| C-S | CO[S](=O)=O + OB(O)c1c[c]ccc1 | 88.9 |
| C-H | [CH2]OS(=O)(=O)c1cccc(B(O)O)c1 + hydrogen atom, [H] | 100.6 |
| C-H | COS(=O)(=O)c1[c]c(B(O)O)ccc1 + hydrogen atom, [H] | 112.4 |
| C-H | COS(=O)(=O)c1c[c]cc(B(O)O)c1 + hydrogen atom, [H] | 113.1 |
| C-H | COS(=O)(=O)c1cc[c]c(B(O)O)c1 + hydrogen atom, [H] | 113.3 |
| C-H | COS(=O)(=O)c1[c]ccc(B(O)O)c1 + hydrogen atom, [H] | 114.7 |
| O-H | COS(=O)(=O)c1cccc(B([O])O)c1 + hydrogen atom, [H] | 115.9 |
| C-B | COS(=O)(=O)c1c[c]ccc1 + O[B]O | 118.3 |
| B-O | COS(=O)(=O)c1cccc([B]O)c1 + hydroxyl radical, [OH] | 148.9 |

**C=CC(C=O)C(C)(C)C**

| bond | radicals formed | bond dissociation enthalpy (kcal/mol) |
| --- | --- | --- |
| C-C | C=C[CH]C=O + tert-butyl radical, C[C](C)C | 64.6 |
| C-C | C=C[CH]C(C)(C)C + formyl radical, [CH]=O | 66.6 |
| C-H | C=C[C](C=O)C(C)(C)C + hydrogen atom, [H] | 81.6 |
| C-C | C=CC(C=O)[C](C)C + methyl radical, [CH3] | 85.9 |
| C-H | C=CC([C]=O)C(C)(C)C + hydrogen atom, [H] | 88.1 |
| C-C | vinyl radical, [CH]=C + CC(C)(C)[CH]C=O | 89.6 |
| C-H | [CH2]C(C)(C)C(C=C)C=O + hydrogen atom, [H] | 101.8 |
| C-H | C=[C]C(C=O)C(C)(C)C + hydrogen atom, [H] | 107.2 |
| C-H | [CH]=CC(C=O)C(C)(C)C + hydrogen atom, [H] | 111.0 |

**Cc1ccc(-c2ccccc2)cc1C(N)=O**

| bond | radicals formed | bond dissociation enthalpy (kcal/mol) |
| --- | --- | --- |
| C-H | [CH2]c1ccc(-c2ccccc2)cc1C(N)=O + hydrogen atom, [H] | 89.7 |
| C-N | Cc1ccc(-c2ccccc2)cc1[C]=O + amino radical, [NH2] | 96.9 |
| C-C | Cc1[c]cc(-c2ccccc2)cc1 + N[C]=O | 99.4 |
| C-C | methyl radical, [CH3] + NC(=O)c1[c]ccc(-c2ccccc2)c1 | 100.8 |
| N-H | Cc1ccc(-c2ccccc2)cc1C([NH])=O + hydrogen atom, [H] | 110.6 |
| C-H | Cc1ccc(-c2ccccc2)[c]c1C(N)=O + hydrogen atom, [H] | 110.9 |
| C-H | Cc1ccc(-c2[c]cccc2)cc1C(N)=O + hydrogen atom, [H] | 112.5 |
| C-H | Cc1c[c]c(-c2ccccc2)cc1C(N)=O + hydrogen atom, [H] | 112.5 |
| C-H | Cc1[c]cc(-c2ccccc2)cc1C(N)=O + hydrogen atom, [H] | 112.6 |
| C-H | Cc1ccc(-c2c[c]ccc2)cc1C(N)=O + hydrogen atom, [H] | 112.6 |
| C-H | Cc1ccc(-c2cc[c]cc2)cc1C(N)=O + hydrogen atom, [H] | 113.0 |
| C-C | Cc1cc[c]cc1C(N)=O + phenyl radical, [c]1ccccc1 | 118.6 |